Vibrations of CC#C[C@@H]1CC[C@@H]1c1ccc(C#N)cc1, C14H13N (computed, isolated molecules, harmonic):

Vibrational wavenumbers, cm⁻¹: 10, 27, 38, 78, 89, 114, 153, 173, 207, 254, 285, 308, 378, 406, 416, 459, 489, 546, 553, 569, 625, 654, 710, 731, 753, 790, 847, 854, 896, 926, 946, 973, 983, 988, 1012, 1041, 1054, 1056, 1063, 1091, 1131, 1168, 1198, 1210, 1221, 1235, 1244, 1252, 1271, 1275, 1313, 1337, 1358, 1374, 1420, 1437, 1486, 1492, 1492, 1504, 1549, 1608, 1660, 2279, 2312, 3043, 3048, 3068, 3074, 3084, 3122, 3123, 3127, 3146, 3184, 3187, 3207, 3208
Zero-point energy: 598.1 kJ/mol
Entropy at 298.15 K (vibrations below 60 cm^-1 counted as 60): 501.2 J/(mol K)
Rotational constants (GHz): 1.001, 0.364, 0.301